Computed bond dissociation enthalpies (isolated molecules, 298.15 K, ±1.9 kJ/mol)

O=C1CCC1C(F)F

bond	radicals formed	bond dissociation enthalpy (kJ/mol)
C-C	O=C1[CH]CC1 + F[CH]F	367
C-F	O=C1CCC1[CH]F + [F] (fluorine atom)	500
C-H	O=C1[CH]CC1C(F)F + [H] (hydrogen atom)	391
C-H	O=C1C[CH]C1C(F)F + [H] (hydrogen atom)	426
C-H	O=C1CC[C]1C(F)F + [H] (hydrogen atom)	396
C-H	O=C1CCC1[C](F)F + [H] (hydrogen atom)	424

O=C1CCC1C1CC1

bond	radicals formed	bond dissociation enthalpy (kJ/mol)
C-C	O=C1[CH]CC1 + [CH]1CC1	386
C-H	O=C1[CH]CC1C1CC1 + [H] (hydrogen atom)	390
C-H	O=C1C[CH]C1C1CC1 + [H] (hydrogen atom)	424
C-H	O=C1CC[C]1C1CC1 + [H] (hydrogen atom)	359
C-H	O=C1CCC1[C]1CC1 + [H] (hydrogen atom)	437
C-H	O=C1CCC1C1[CH]C1 + [H] (hydrogen atom)	454

O=C1CCC1C1CCC1

bond	radicals formed	bond dissociation enthalpy (kJ/mol)
C-C	O=C1[CH]CC1 + [CH]1CCC1	353
C-H	O=C1[CH]CC1C1CCC1 + [H] (hydrogen atom)	392
C-H	O=C1C[CH]C1C1CCC1 + [H] (hydrogen atom)	423
C-H	O=C1CC[C]1C1CCC1 + [H] (hydrogen atom)	371
C-H	O=C1CCC1[C]1CCC1 + [H] (hydrogen atom)	406
C-H	O=C1CCC1C1[CH]CC1 + [H] (hydrogen atom)	419
C-H	O=C1CCC1C1C[CH]C1 + [H] (hydrogen atom)	419